Electron affinities of radicals, computed (gas phase, 298.15 K, ±0.02 eV):

radical: anion, electron affinity (eV)
- [NH]N1CCOC(N)C1: [NH-]N1CCOC(N)C1, 0.462
- [NH]C1CN(N)CCO1: [NH-]C1CN(N)CCO1, 1.497
- [NH]C1CN(F)CCO1: [NH-]C1CN(F)CCO1, 1.661
- NC(=O)N1CCOC([S])C1: NC(=O)N1CCOC([S-])C1, 2.626
- [NH]C(=O)N1CCOC(C2CC2)C1: [NH-]C(=O)N1CCOC(C2CC2)C1, 2.770
- [NH]C(=O)N1CCOCC1: [NH-]C(=O)N1CCOCC1, 2.780
- [NH]C(=O)N1CCOC(Cc2ccccc2)C1: [NH-]C(=O)N1CCOC(Cc2ccccc2)C1, 2.888
- [NH]C(=O)N1CCOC(F)C1: [NH-]C(=O)N1CCOC(F)C1, 2.913
- [NH]C(=O)N1CCOC(C(F)(F)F)C1: [NH-]C(=O)N1CCOC(C(F)(F)F)C1, 3.096
- [NH]C(=O)N1CCOC(S)C1: [NH-]C(=O)N1CCOC(S)C1, 3.107